Calculated electron affinities of radicals (gas phase, 298.15 K, machine-learned potential, ±3 kJ/mol)

radical: anion; electron affinity (kJ/mol)
[CH2]S(=O)(=O)c1cccc(NC(=O)CC(F)(F)F)c1: [CH2-]S(=O)(=O)c1cccc(NC(=O)CC(F)(F)F)c1; 248.1
[CH2]S(=O)(=O)c1cccc(NC(=O)CC(N)=O)c1: [CH2-]S(=O)(=O)c1cccc(NC(=O)CC(N)=O)c1; 248.4
CS(=O)(=O)c1cccc(NC(=O)[CH]C(F)(F)F)c1: CS(=O)(=O)c1cccc(NC(=O)[CH-]C(F)(F)F)c1; 304.5
CS(=O)(=O)c1cccc(NC(=O)[CH]C(N)=O)c1: CS(=O)(=O)c1cccc(NC(=O)[CH-]C(N)=O)c1; 307.1
CS(=O)(=O)c1cccc([N]C(=O)CC(F)(F)F)c1: CS(=O)(=O)c1cccc([N-]C(=O)CC(F)(F)F)c1; 345.1
CS(=O)(=O)c1cccc([N]C(=O)CC(N)=O)c1: CS(=O)(=O)c1cccc([N-]C(=O)CC(N)=O)c1; 353.4
CS(=O)(=O)c1cccc(NC(=O)CC([NH])=O)c1: CS(=O)(=O)c1cccc(NC(=O)CC([NH-])=O)c1; 387.0